Geometry (computed, isolated molecules, Å, at the energy minimum)

S[C@@H]1CCC=C[C@@H]1[C@H]1CO1, C8H12OS:

22
S[C@@H]1CCC=C[C@@H]1[C@H]1CO1
S -0.542 -2.195 0.860
C -0.224 -0.420 1.127
C -1.515 0.375 1.306
C -2.367 0.359 0.040
C -1.542 0.533 -1.201
C -0.208 0.476 -1.212
C 0.618 0.235 0.025
C 1.874 -0.526 -0.293
C 3.127 0.179 -0.553
O 2.893 -0.462 0.706
H -1.074 -2.078 -0.363
H 0.352 -0.414 2.053
H -1.239 1.407 1.542
H -2.082 -0.017 2.149
H -2.921 -0.581 -0.026
H -3.121 1.146 0.091
H -2.069 0.703 -2.132
H 0.328 0.615 -2.144
H 0.943 1.203 0.424
H 1.741 -1.513 -0.721
H 3.888 -0.287 -1.164
H 3.141 1.261 -0.515

Rotational constants (GHz): 1.765, 0.899, 0.719

S[C@@H]1CCC=C[C@H]1[C@H]1CO1, C8H12OS:

22
S[C@@H]1CCC=C[C@H]1[C@H]1CO1
S 1.000 -1.912 -1.459
C 0.382 -0.959 -0.038
C -0.738 -1.683 0.696
C -1.070 -0.976 2.004
C -1.208 0.504 1.805
C -0.773 1.136 0.714
C -0.039 0.463 -0.418
C 1.152 1.307 -0.794
C 1.551 1.522 -2.179
O 0.853 2.541 -1.450
H -0.171 -1.975 -2.105
H 1.253 -0.900 0.623
H -0.452 -2.719 0.875
H -1.622 -1.696 0.052
H -1.994 -1.379 2.421
H -0.291 -1.177 2.747
H -1.691 1.075 2.588
H -0.919 2.204 0.610
H -0.695 0.420 -1.295
H 1.911 1.398 -0.021
H 2.583 1.754 -2.410
H 0.979 1.049 -2.965

Rotational constants (GHz): 1.431, 1.030, 0.629

S[C@@H]1CCC=C[C@H]1c1ccncc1, C11H13NS:

26
S[C@@H]1CCC=C[C@H]1c1ccncc1
S 1.570 -0.690 2.154
C 1.296 -0.432 0.376
C 2.630 -0.034 -0.245
C 2.512 0.013 -1.764
C 1.270 0.731 -2.199
C 0.264 1.022 -1.373
C 0.238 0.642 0.088
C -1.137 0.182 0.501
C -1.801 -0.826 -0.195
C -3.056 -1.235 0.236
N -3.689 -0.714 1.292
C -3.050 0.254 1.951
C -1.790 0.729 1.601
H 0.302 -0.970 2.477
H 0.969 -1.378 -0.060
H 2.911 0.951 0.137
H 3.409 -0.735 0.055
H 3.388 0.503 -2.191
H 2.506 -1.003 -2.171
H 1.199 1.028 -3.239
H -0.600 1.559 -1.748
H 0.489 1.520 0.692
H -1.353 -1.284 -1.067
H -3.584 -2.019 -0.292
H -3.570 0.671 2.804
H -1.325 1.515 2.180

Rotational constants (GHz): 1.200, 0.503, 0.402

[SiH3][C@@H]1C=CCCC1, C6H12Si:

19
[SiH3][C@@H]1C=CCCC1
Si -2.199 -0.260 -0.780
C -0.648 -0.926 0.057
C -0.442 -0.249 1.381
C 0.568 0.587 1.639
C 1.613 0.959 0.626
C 1.184 0.587 -0.789
C 0.606 -0.824 -0.822
H -2.460 -1.015 -2.024
H -3.355 -0.414 0.127
H -2.053 1.171 -1.117
H -0.870 -1.983 0.244
H -1.166 -0.457 2.161
H 0.651 1.020 2.628
H 1.820 2.029 0.690
H 2.552 0.455 0.877
H 2.030 0.666 -1.472
H 0.429 1.298 -1.132
H 0.383 -1.123 -1.848
H 1.359 -1.521 -0.445

Rotational constants (GHz): 3.663, 1.630, 1.369

[SiH3][C@@H]1CC=CCC1, C6H12Si:

19
[SiH3][C@@H]1CC=CCC1
Si -0.558 2.417 0.434
C 0.104 0.668 0.371
C 0.906 0.415 -0.912
C 1.235 -1.039 -1.097
C 0.650 -2.019 -0.405
C -0.434 -1.781 0.606
C -1.013 -0.374 0.494
H -1.278 2.656 1.703
H 0.542 3.399 0.316
H -1.498 2.629 -0.689
H 0.781 0.539 1.224
H 0.343 0.768 -1.785
H 1.830 0.998 -0.899
H 1.990 -1.287 -1.834
H 0.959 -3.043 -0.575
H -1.224 -2.524 0.474
H -0.036 -1.940 1.613
H -1.648 -0.316 -0.394
H -1.650 -0.165 1.356

Rotational constants (GHz): 4.399, 1.439, 1.148

[SiH3][C@@H]1CCC=C[C@@H]1Cl, C6H11ClSi:

19
[SiH3][C@@H]1CCC=C[C@@H]1Cl
Si -2.185 -0.324 -1.225
C -0.669 -0.338 -0.107
C -0.338 1.053 0.438
C 0.739 0.967 1.513
C 1.877 0.089 1.085
C 1.811 -0.760 0.057
C 0.565 -0.968 -0.740
Cl 0.843 -0.306 -2.415
H -2.147 0.806 -2.169
H -2.292 -1.599 -1.962
H -3.374 -0.169 -0.359
H -0.924 -0.985 0.744
H -1.233 1.532 0.840
H 0.017 1.676 -0.387
H 1.121 1.962 1.750
H 0.312 0.576 2.442
H 2.801 0.159 1.644
H 2.677 -1.340 -0.233
H 0.401 -2.029 -0.916

Rotational constants (GHz): 1.811, 1.283, 0.868